# Bond lengths and angles (computed, gas phase, atoms numbered as in the SMILES, hydrogens last)

## C[Si](C)(C)c1ncoc1C(=O)O

| bond | length (Å) |
| --- | --- |
| C1-Si2 | 1.861 |
| Si2-C3 | 1.862 |
| Si2-C4 | 1.862 |
| Si2-C5 | 1.888 |
| C5:N6 | 1.403 |
| N6:C7 | 1.291 |
| C7:O8 | 1.344 |
| O8:C9 | 1.368 |
| C9-C10 | 1.460 |
| C10=O11 | 1.207 |
| C10-O12 | 1.342 |
| C9:C5 | 1.364 |

| angle | value (degrees) |
| --- | --- |
| C1-Si2-C3 | 110.9 |
| C1-Si2-C4 | 110.9 |
| C1-Si2-C5 | 105.6 |
| C3-Si2-C4 | 111.4 |
| C3-Si2-C5 | 108.9 |
| C4-Si2-C5 | 109.0 |
| Si2-C5-N6 | 121.7 |
| Si2-C5-C9 | 131.6 |
| N6-C5-C9 | 106.7 |
| C5-N6-C7 | 104.9 |
| N6-C7-O8 | 115.4 |
| C7-O8-C9 | 103.4 |
| O8-C9-C10 | 119.3 |
| O8-C9-C5 | 109.6 |

## COc1cnc2c(c1)[C@@H](C(N)=O)C[C@@H]([Si](C)(C)C)C2

| bond | length (Å) |
| --- | --- |
| C1-O2 | 1.416 |
| O2-C3 | 1.356 |
| C3:C4 | 1.400 |
| C4:N5 | 1.322 |
| N5:C6 | 1.346 |
| C6:C7 | 1.391 |
| C7:C8 | 1.402 |
| C7-C9 | 1.513 |
| C9-C10 | 1.523 |
| C10-N11 | 1.360 |
| C10=O12 | 1.217 |
| C9-C13 | 1.535 |
| C13-C14 | 1.528 |
| C14-Si15 | 1.886 |
| Si15-C16 | 1.870 |
| Si15-C17 | 1.869 |
| Si15-C18 | 1.869 |
| C14-C19 | 1.530 |
| C8:C3 | 1.383 |
| C19-C6 | 1.506 |

| angle | value (degrees) |
| --- | --- |
| C1-O2-C3 | 116.4 |
| O2-C3-C4 | 116.2 |
| O2-C3-C8 | 125.6 |
| C4-C3-C8 | 118.1 |
| C3-C4-N5 | 123.2 |
| C4-N5-C6 | 119.0 |
| N5-C6-C7 | 122.0 |
| N5-C6-C19 | 115.9 |
| C7-C6-C19 | 122.1 |
| C6-C7-C8 | 118.6 |
| C6-C7-C9 | 122.0 |
| C8-C7-C9 | 119.3 |
| C7-C8-C3 | 119.1 |
| C7-C9-C10 | 113.9 |